## Calculated bond lengths and angles (isolated molecules, atoms numbered as in the SMILES, hydrogens last)

### CC(=O)[C@@H]1C[C@H]1[C@H](CCO)n1nc2c(n1)NCNC2

| bond | length (Å) |
| --- | --- |
| C1-C2 | 1.503 |
| C2=O3 | 1.215 |
| C2-C4 | 1.488 |
| C4-C5 | 1.513 |
| C5-C6 | 1.485 |
| C6-C7 | 1.513 |
| C7-C8 | 1.538 |
| C8-C9 | 1.523 |
| C9-O10 | 1.413 |
| C7-N11 | 1.458 |
| N11:N12 | 1.326 |
| N12:C13 | 1.333 |
| C13:C14 | 1.398 |
| C14:N15 | 1.330 |
| C14-N16 | 1.384 |
| N16-C17 | 1.473 |
| C17-N18 | 1.445 |
| N18-C19 | 1.468 |
| C6-C4 | 1.514 |
| N15:N11 | 1.338 |
| C19-C13 | 1.495 |

| angle | value (degrees) |
| --- | --- |
| C1-C2-O3 | 122.8 |
| C1-C2-C4 | 115.8 |
| O3-C2-C4 | 121.4 |
| C2-C4-C5 | 118.9 |
| C2-C4-C6 | 115.7 |
| C5-C4-C6 | 58.8 |
| C4-C5-C6 | 60.7 |
| C5-C6-C7 | 123.1 |
| C5-C6-C4 | 60.6 |
| C7-C6-C4 | 121.0 |
| C6-C7-C8 | 112.7 |
| C6-C7-N11 | 112.2 |
| C8-C7-N11 | 112.1 |
| C7-C8-C9 | 117.7 |

### C#CCC/N=C(/CCC#N)OC

| bond | length (Å) |
| --- | --- |
| C1#C2 | 1.205 |
| C2-C3 | 1.461 |
| C3-C4 | 1.524 |
| C4-N5 | 1.455 |
| N5=C6 | 1.265 |
| C6-C7 | 1.502 |
| C7-C8 | 1.525 |
| C8-C9 | 1.463 |
| C9#N10 | 1.156 |
| C6-O11 | 1.358 |
| O11-C12 | 1.424 |

| angle | value (degrees) |
| --- | --- |
| C1-C2-C3 | 177.9 |
| C2-C3-C4 | 111.7 |
| C3-C4-N5 | 109.0 |
| C4-N5-C6 | 117.4 |
| N5-C6-C7 | 120.9 |
| N5-C6-O11 | 120.6 |
| C7-C6-O11 | 118.5 |
| C6-C7-C8 | 111.3 |
| C7-C8-C9 | 110.5 |
| C8-C9-N10 | 178.4 |
| C6-O11-C12 | 119.7 |

### O=CCCC(=O)C1CCC1

| bond | length (Å) |
| --- | --- |
| O1=C2 | 1.208 |
| C2-C3 | 1.503 |
| C3-C4 | 1.514 |
| C4-C5 | 1.517 |
| C5=O6 | 1.212 |
| C5-C7 | 1.499 |
| C7-C8 | 1.537 |
| C8-C9 | 1.544 |
| C9-C10 | 1.544 |
| C10-C7 | 1.558 |

| angle | value (degrees) |
| --- | --- |
| O1-C2-C3 | 123.9 |
| C2-C3-C4 | 112.1 |
| C3-C4-C5 | 111.8 |
| C4-C5-O6 | 121.3 |
| C4-C5-C7 | 116.0 |
| O6-C5-C7 | 122.6 |
| C5-C7-C8 | 118.9 |
| C5-C7-C10 | 115.1 |
| C8-C7-C10 | 88.5 |
| C7-C8-C9 | 88.6 |
| C8-C9-C10 | 88.8 |
| C9-C10-C7 | 87.8 |